**Calculated isomers (gas phase, 298.15 K, ±1 kJ/mol)**

**C14H10F3N5O2**

isomer: enthalpy above the lowest of these (kJ/mol)
- N#C[C@@H](C/C=C\c1ccccc1)C(=O)n1nnnc1OC(F)(F)F: 0.0
- N#C[C@@H](C/C=C/c1ccccc1)C(=O)n1nnnc1OC(F)(F)F: 0.1

**C7H8ClNO**

- ClC[N@@]1C[C@@H]1c1ccco1: 0.0
- ClC[N@@]1C[C@H]1c1ccco1: 15.3

**C11H16O2**

- CC(=O)O[C@@H]1C[C@@H]1/C=C/C1CCC1: 0.0
- CC(=O)O[C@@H]1C[C@H]1/C=C/C1CCC1: 0.6
- CC(=O)O[C@@H]1C[C@@H]1/C=C\C1CCC1: 1.4
- CC(=O)O[C@@H]1C[C@H]1/C=C\C1CCC1: 5.2

**C10H16FNO**

- C=C[C@@H](CF)C[C@@H](C=C)NC(C)=O: 0.0
- C=C[C@@H](CF)C[C@H](C=C)NC(C)=O: 4.7